**Bond lengths and angles, calculated (isolated molecules, atoms numbered as in the SMILES, hydrogens last)**

**CS(=O)(=O)C(=S)COC(F)(F)F**

bond	length (Å)
C1-S2	1.758
S2=O3	1.434
S2=O4	1.433
S2-C5	1.801
C5=S6	1.602
C5-C7	1.510
C7-O8	1.417
O8-C9	1.345
C9-F10	1.337
C9-F11	1.335
C9-F12	1.316

angle	value (degrees)
C1-S2-O3	108.9
C1-S2-O4	108.9
C1-S2-C5	106.2
O3-S2-O4	120.1
O3-S2-C5	105.9
O4-S2-C5	106.0
S2-C5-S6	123.4
S2-C5-C7	109.2
S6-C5-C7	127.3
C5-C7-O8	112.3
C7-O8-C9	115.3
O8-C9-F10	112.0
O8-C9-F11	112.6
O8-C9-F12	108.1

**NS(=O)(=O)[C@@H]1CCC[C@H](OC(F)(F)F)CCN1**

bond	length (Å)
N1-S2	1.631
S2=O3	1.429
S2=O4	1.426
S2-C5	1.800
C5-C6	1.520
C6-C7	1.535
C7-C8	1.533
C8-C9	1.523
C9-O10	1.460
O10-C11	1.332
C11-F12	1.341
C11-F13	1.341
C11-F14	1.321
C9-C15	1.521
C15-C16	1.538
C16-N17	1.467
N17-C5	1.449

angle	value (degrees)
N1-S2-O3	106.8
N1-S2-O4	106.8
N1-S2-C5	107.2
O3-S2-O4	121.7
O3-S2-C5	105.5
O4-S2-C5	108.1
S2-C5-C6	110.4
S2-C5-N17	105.9
C6-C5-N17	115.4
C5-C6-C7	116.5
C6-C7-C8	115.6
C7-C8-C9	115.4
C8-C9-O10	107.3
C8-C9-C15	119.0

**O=C(Nc1nnc[nH]1)c1nnco1**

bond	length (Å)
O1=C2	1.217
C2-N3	1.354
N3-C4	1.385
C4:N5	1.303
N5:N6	1.385
N6:C7	1.304
C7:N8	1.366
C2-C9	1.484
C9:N10	1.290
N10:N11	1.395
N11:C12	1.289
C12:O13	1.351
N8:C4	1.354
O13:C9	1.345

angle	value (degrees)
O1-C2-N3	125.4
O1-C2-C9	122.1
N3-C2-C9	112.4
C2-N3-C4	123.8
N3-C4-N5	124.0
N3-C4-N8	124.0
N5-C4-N8	112.1
C4-N5-N6	106.2
N5-N6-C7	107.4
N6-C7-N8	110.8
C7-N8-C4	103.6
C2-C9-N10	127.0
C2-C9-O13	119.4
N10-C9-O13	113.5

**COC(=O)[C@@H]1CO[C@H]2CNCC[C@H]21**

bond	length (Å)
C1-O2	1.432
O2-C3	1.344
C3=O4	1.206
C3-C5	1.506
C5-C6	1.541
C6-O7	1.426
O7-C8	1.423
C8-C9	1.518
C9-N10	1.454
N10-C11	1.457
C11-C12	1.525
C12-C13	1.528
C13-C5	1.543
C13-C8	1.527

angle	value (degrees)
C1-O2-C3	114.4
O2-C3-O4	123.3
O2-C3-C5	111.0
O4-C3-C5	125.6
C3-C5-C6	112.5
C3-C5-C13	109.5
C6-C5-C13	102.5
C5-C6-O7	107.3
C6-O7-C8	107.8
O7-C8-C9	109.5
O7-C8-C13	103.4
C9-C8-C13	114.4
C8-C9-N10	114.8
C9-N10-C11	111.2

**CS[C@@H]1CCS[C@@]2(C(C)(C)C)C[C@H](C(N)=O)CCC[C@@H]12**

bond	length (Å)
C1-S2	1.800
S2-C3	1.825
C3-C4	1.526
C4-C5	1.529
C5-S6	1.808
S6-C7	1.847
C7-C8	1.580
C8-C9	1.531
C8-C10	1.533
C8-C11	1.535
C7-C12	1.544
C12-C13	1.542
C13-C14	1.519
C14-N15	1.363
C14=O16	1.216
C13-C17	1.519
C17-C18	1.520
C18-C19	1.528
C19-C20	1.546
C20-C3	1.542
C20-C7	1.572

angle	value (degrees)
C1-S2-C3	99.5
S2-C3-C4	108.8
S2-C3-C20	109.0
C4-C3-C20	110.3
C3-C4-C5	114.3
C4-C5-S6	114.2
C5-S6-C7	107.1
S6-C7-C8	110.1
S6-C7-C12	100.1
S6-C7-C20	113.2
C8-C7-C12	109.3
C8-C7-C20	110.6
C12-C7-C20	113.1
C7-C8-C9	111.3

**C=C[C@@H](OC/C=C\C#CC)c1ccc(C)cc1**

bond	length (Å)
C1=C2	1.331
C2-C3	1.503
C3-O4	1.425
O4-C5	1.425
C5-C6	1.496
C6=C7	1.342
C7-C8	1.427
C8#C9	1.209
C9-C10	1.458
C3-C11	1.509
C11:C12	1.390
C12:C13	1.392
C13:C14	1.394
C14-C15	1.503
C14:C16	1.396
C16:C17	1.389
C17:C11	1.393

angle	value (degrees)
C1-C2-C3	125.6
C2-C3-O4	105.7
C2-C3-C11	113.8
O4-C3-C11	112.1
C3-O4-C5	112.9
O4-C5-C6	111.6
C5-C6-C7	124.4
C6-C7-C8	123.9
C7-C8-C9	178.7
C8-C9-C10	178.5
C3-C11-C12	120.6
C3-C11-C17	120.6
C12-C11-C17	118.8
C11-C12-C13	120.6